Computed positions (Å) and forces (eV/Å, ±0.009), distorted molecules. Atoms in the order of the SMILES, hydrogens last

CCc1ccc(-c2ccc([N+](=O)[O-])cc2)cc1

Energy above the relaxed shape: 7.88 eV

atom x y z Fx Fy Fz
C1 -0.44 -0.32 4.87 -1.81 1.35 3.26
C2 -1.70 0.13 3.99 3.13 -0.22 2.84
C3 -1.24 0.06 2.67 1.49 -0.56 -7.93
C4 -1.23 -1.09 1.74 2.39 4.56 -0.13
C5 -0.56 -1.10 0.33 -6.03 -4.90 8.93
C6 -0.12 0.02 -0.10 0.86 4.16 -1.87
C7 0.30 -0.05 -1.50 0.00 -0.29 4.30
C8 0.18 1.02 -2.20 -0.72 11.42 -7.73
C9 0.73 1.34 -3.67 0.93 -12.96 9.56
C10 1.19 0.04 -4.07 0.10 5.08 -4.35
N11 1.78 -0.02 -5.62 -1.47 -2.73 8.57
O12 1.69 1.05 -6.07 0.81 2.65 -4.45
O13 2.35 -1.08 -5.74 0.87 0.26 -3.30
C14 1.43 -1.01 -3.33 0.99 -7.16 3.43
C15 0.96 -1.11 -1.97 2.69 -4.14 -2.94
C16 -0.17 1.20 0.69 0.15 -0.32 2.27
C17 -0.67 1.20 2.07 0.84 -1.78 -3.65
H18 -0.90 -0.35 5.96 1.19 0.20 -1.72
H19 -0.13 -1.33 4.72 0.22 -0.29 -0.64
H20 0.45 0.40 4.92 -1.38 -0.89 -0.48
H21 -2.45 -0.54 4.12 -2.26 -2.33 0.79
H22 -2.08 1.06 4.35 0.08 0.89 -0.15
H23 -1.47 -1.88 2.31 -1.10 -3.40 0.52
H24 -0.96 -2.04 0.00 1.09 -0.25 -1.65
H25 -0.33 2.12 -1.95 1.07 -3.48 0.51
H26 0.48 2.05 -4.20 -2.18 7.13 -4.96
H27 1.95 -2.07 -3.73 -1.46 3.48 0.67
H28 1.16 -2.11 -1.41 -0.43 2.18 -0.85
H29 0.36 2.06 0.29 -0.39 -0.02 0.31
H30 -0.51 1.98 2.72 0.32 2.36 0.85

N#Cc1ccc(C(=S)C[N+](=O)[O-])cc1

Energy above the relaxed shape: 1.53 eV

atom x y z Fx Fy Fz
N1 -0.94 -2.45 4.31 -0.38 -2.15 3.16
C2 -0.85 -1.79 3.40 0.46 2.25 -3.43
C3 -0.68 -1.01 2.21 -0.02 0.50 -0.86
C4 -0.35 -1.62 0.99 0.49 -1.37 0.32
C5 -0.13 -0.87 -0.18 -1.82 1.84 6.18
C6 -0.34 0.45 -0.14 -0.29 4.61 0.85
C7 -0.20 1.33 -1.39 -0.80 0.08 1.11
S8 -0.92 2.80 -1.65 0.54 -1.26 0.54
C9 0.56 0.71 -2.49 -1.46 -1.12 -2.80
N10 1.92 0.29 -2.10 0.07 -4.69 -1.67
O11 2.31 -0.85 -2.62 -0.68 3.44 1.54
O12 2.52 0.97 -1.33 0.84 0.54 0.47
C13 -0.64 1.15 1.15 0.57 -3.01 -4.40
C14 -0.84 0.41 2.22 0.23 -1.66 1.84
H15 -0.18 -2.72 0.93 -0.28 0.97 0.30
H16 0.06 -1.30 -1.01 1.54 -3.40 -5.86
H17 0.74 1.45 -3.29 -0.27 -0.40 0.37
H18 -0.05 -0.22 -3.00 1.81 2.16 1.41
H19 -0.81 2.15 1.09 -0.23 2.61 0.09
H20 -1.05 0.92 3.13 -0.31 0.06 0.83

O=C(O)Cc1ccc(OC(F)(F)F)[nH]1

Energy above the relaxed shape: 3.89 eV

atom x y z Fx Fy Fz
O1 -1.34 1.66 -1.67 -16.54 -4.89 3.92
C2 -0.36 1.97 -1.98 14.36 1.25 4.31
O3 0.01 2.53 -2.99 0.81 3.78 -7.33
C4 0.81 1.84 -1.00 3.37 0.46 0.00
C5 0.83 0.68 -0.10 -2.02 1.14 -1.18
C6 1.77 -0.15 0.30 3.41 -0.40 0.40
C7 1.27 -1.02 1.23 1.76 -5.35 3.36
C8 -0.03 -0.79 1.28 -2.34 1.32 -0.56
O9 -1.14 -1.25 1.94 0.13 -1.23 1.71
C10 -1.62 -2.42 1.58 1.90 -5.34 -1.12
F11 -2.48 -2.98 2.33 -1.70 0.94 3.14
F12 -0.67 -3.69 1.50 -0.30 3.51 0.18
F13 -2.14 -2.48 0.42 -0.20 1.18 -2.87
N14 -0.31 0.26 0.48 -2.63 0.85 0.06
H15 -0.85 2.69 -3.44 0.57 0.26 -0.73
H16 1.78 1.70 -1.54 -0.82 0.61 0.07
H17 0.99 2.77 -0.37 -0.69 -0.65 -0.95
H18 2.82 -0.14 0.15 0.82 0.46 -0.73
H19 1.79 -1.95 1.85 -1.25 2.81 -1.96
H20 -1.25 0.66 0.28 1.35 -0.68 0.27

Fc1ccc([C@@H]2C[C@H]2/C=C\S)cc1

Energy above the relaxed shape: 5.98 eV

atom x y z Fx Fy Fz
F1 3.39 3.18 0.79 3.65 1.85 0.47
C2 2.46 2.35 0.54 -3.32 -0.15 2.67
C3 1.57 2.67 -0.40 -0.26 -1.47 -1.21
C4 0.51 1.80 -0.48 -3.14 4.05 -8.56
C5 0.11 0.87 0.33 -5.96 -2.93 -3.04
C6 -1.09 0.00 0.07 3.36 -0.78 2.37
C7 -1.79 -0.71 1.12 -0.48 0.14 3.20
C8 -0.96 -1.53 0.30 1.30 -2.05 -1.94
C9 -1.73 -2.39 -0.69 9.91 4.59 -7.19
C10 -1.20 -2.60 -2.13 -7.49 -1.74 9.84
S11 -0.02 -1.79 -2.64 5.88 1.49 -7.62
C12 0.88 0.68 1.30 5.19 -1.85 9.65
C13 1.95 1.57 1.55 3.65 -3.82 2.37
H14 1.84 3.40 -1.08 -0.13 1.19 -1.48
H15 -0.20 1.88 -1.51 1.85 0.22 2.69
H16 -1.65 0.14 -0.73 -2.16 1.27 -3.62
H17 -1.40 -0.64 2.12 -0.12 0.55 0.28
H18 -2.85 -0.84 1.12 -0.53 0.02 -0.28
H19 0.07 -1.92 0.70 -2.06 0.81 -0.81
H20 -2.42 -2.94 -0.44 -7.44 -5.62 2.88
H21 -1.75 -3.24 -2.77 -0.17 -0.40 -0.51
H22 0.41 -0.98 -1.82 0.55 2.04 3.29
H23 0.70 -0.13 2.14 0.23 1.59 -1.66
H24 2.76 1.26 2.41 -2.34 0.99 -1.80